Computed conformers (gas phase, atoms numbered as in the SMILES, hydrogens last, ±0.4 kJ/mol)

**COC(=O)[C@@]1(NC(C)=O)CO[C@H](Cl)[C@@]1(Cl)/C=C/Br**

conformer: shape | ΔE (kJ/mol)
- 1: C1-O2-C3-O4 2°; O2-C3-C5-N6 39°; C3-C5-N6-C7 54°; C5-N6-C7-C8 -174°; C12-C14-C16-C17 -131° | 0.0
- 2: C1-O2-C3-O4 4°; O2-C3-C5-N6 39°; C3-C5-N6-C7 53°; C5-N6-C7-C8 -174°; C12-C14-C16-C17 14° | 6.5
- 3: C1-O2-C3-O4 4°; O2-C3-C5-N6 41°; C3-C5-N6-C7 53°; C5-N6-C7-C8 -176°; C12-C14-C16-C17 14° | 6.6
- 4: C1-O2-C3-O4 2°; O2-C3-C5-N6 31°; C3-C5-N6-C7 59°; C5-N6-C7-C8 174°; C12-C14-C16-C17 -7° | 11.0
- 5: C1-O2-C3-O4 -8°; O2-C3-C5-N6 -44°; C3-C5-N6-C7 -48°; C5-N6-C7-C8 -169°; C12-C14-C16-C17 -115° | 13.9

**COC(=O)[C@@]1(N[C@@H](N)CCc2nnno2)CC[C@H](Br)CN1**

- 1: C1-O2-C3-O4 0°; O2-C3-C5-N6 147°; C3-C5-N6-C7 -75°; C5-N6-C7-N8 49°; N6-C7-N8-H27 -67°; C3 on C5 equatorial; N6 on C5 axial; Br19 on C18 equatorial | 0.0
- 2: C1-O2-C3-O4 -2°; O2-C3-C5-N6 -44°; C3-C5-N6-C7 -70°; C5-N6-C7-N8 54°; N6-C7-N8-H27 -79°; C3 on C5 equatorial; N6 on C5 axial; Br19 on C18 equatorial | 3.6
- 3: C1-O2-C3-O4 1°; O2-C3-C5-N6 -36°; C3-C5-N6-C7 -53°; C5-N6-C7-N8 122°; N6-C7-N8-H27 -177°; hydrogen bond N21-H···O4 2.17 Å | 16.5
- 4: C1-O2-C3-O4 0°; O2-C3-C5-N6 158°; C3-C5-N6-C7 -56°; C5-N6-C7-N8 120°; N6-C7-N8-H27 64° | 17.0
- 5: C1-O2-C3-O4 2°; O2-C3-C5-N6 -48°; C3-C5-N6-C7 -77°; C5-N6-C7-N8 -80°; N6-C7-N8-H27 65°; hydrogen bond N21-H···O4 2.11 Å | 25.7

**COC(=O)[C@@]1(N[C@@H](c2cn[nH]n2)[Si](C)(C)C)C[C@H]1C(C)=O**

- 1: C1-O2-C3-O4 0°; O2-C3-C5-N6 83°; C3-C5-N6-C7 -58°; C5-N6-C7-C8 82°; N6-C7-C8-C9 -150° | 0.0
- 2: C1-O2-C3-O4 -2°; O2-C3-C5-N6 133°; C3-C5-N6-C7 -80°; C5-N6-C7-C8 51°; N6-C7-C8-C9 57° | 0.9
- 3: C1-O2-C3-O4 -1°; O2-C3-C5-N6 15°; C3-C5-N6-C7 65°; C5-N6-C7-C8 82°; N6-C7-C8-C9 44° | 1.3
- 4: C1-O2-C3-O4 -5°; O2-C3-C5-N6 69°; C3-C5-N6-C7 56°; C5-N6-C7-C8 63°; N6-C7-C8-C9 -99° | 2.3
- 5: C1-O2-C3-O4 -4°; O2-C3-C5-N6 62°; C3-C5-N6-C7 59°; C5-N6-C7-C8 82°; N6-C7-C8-C9 40° | 3.3